## Conformers, calculated (gas phase, atoms numbered as in the SMILES, hydrogens last, ±0.1 kcal/mol)

### NN[C@H]1C[C@H](C=O)CN[C@H]1C(N)N

conformer,shape,relative energy (kcal/mol)
1,H14-N1-N2-C3 103°; N1-N2-C3-C4 154°; C4-C5-C6-O7 -125°; N9-C10-C11-N12 -62°; C10-C11-N12-H27 -66°; N2 on C3 axial; C6 on C5 equatorial; C11 on C10 equatorial,0.00
2,H14-N1-N2-C3 96°; N1-N2-C3-C4 151°; C4-C5-C6-O7 -4°; N9-C10-C11-N12 175°; C10-C11-N12-H27 -73°; N2 on C3 axial; C6 on C5 equatorial; C11 on C10 equatorial; hydrogen bond N1-H···N13 2.18 Å,0.86
3,H14-N1-N2-C3 -90°; N1-N2-C3-C4 151°; C4-C5-C6-O7 -122°; N9-C10-C11-N12 -64°; C10-C11-N12-H27 173°; N2 on C3 axial; C6 on C5 equatorial; C11 on C10 equatorial,2.44
4,H14-N1-N2-C3 -146°; N1-N2-C3-C4 174°; C4-C5-C6-O7 -125°; N9-C10-C11-N12 -42°; C10-C11-N12-H27 -68°; N2 on C3 equatorial; C6 on C5 axial; C11 on C10 axial,2.93
5,H14-N1-N2-C3 81°; N1-N2-C3-C4 69°; C4-C5-C6-O7 -2°; N9-C10-C11-N12 -171°; C10-C11-N12-H27 176°; N2 on C3 equatorial; C6 on C5 axial; C11 on C10 axial,4.55

### NN[C@H]1C[C@H](C=O)CN[C@@H]1C(N)N

conformer,shape,relative energy (kcal/mol)
1,H14-N1-N2-C3 -155°; N1-N2-C3-C4 -57°; C4-C5-C6-O7 19°; N9-C10-C11-N12 178°; C10-C11-N12-H27 -59°; N2 on C3 equatorial; C6 on C5 axial; C11 on C10 equatorial; hydrogen bond N9-H···N13 2.19 Å,0.00
2,H14-N1-N2-C3 147°; N1-N2-C3-C4 -69°; C4-C5-C6-O7 -127°; N9-C10-C11-N12 -73°; C10-C11-N12-H27 -78°; N2 on C3 equatorial; C6 on C5 axial; C11 on C10 equatorial,0.12
3,H14-N1-N2-C3 -99°; N1-N2-C3-C4 -69°; C4-C5-C6-O7 -121°; N9-C10-C11-N12 44°; C10-C11-N12-H27 -47°; N2 on C3 equatorial; C6 on C5 axial; C11 on C10 equatorial,0.18
4,H14-N1-N2-C3 85°; N1-N2-C3-C4 70°; C4-C5-C6-O7 -125°; N9-C10-C11-N12 -58°; C10-C11-N12-H27 80°; N2 on C3 equatorial; C6 on C5 axial; C11 on C10 equatorial,1.23
5,H14-N1-N2-C3 87°; N1-N2-C3-C4 64°; C4-C5-C6-O7 -129°; N9-C10-C11-N12 159°; C10-C11-N12-H27 -68°; N2 on C3 equatorial; C6 on C5 axial; C11 on C10 equatorial,1.80

### NN[C@H]1C[C@H](C=O)O[C@H]1S(=O)(=O)Nc1nncc2nnoc12

conformer,shape,relative energy (kcal/mol)
1,H23-N1-N2-C3 154°; N1-N2-C3-C4 -52°; C4-C5-C6-O7 -108°; O8-C9-S10-O11 -173°; C9-S10-N13-C14 -53°; hydrogen bond N1-H···O12 2.20 Å,0.00
2,H23-N1-N2-C3 -85°; N1-N2-C3-C4 75°; C4-C5-C6-O7 -99°; O8-C9-S10-O11 55°; C9-S10-N13-C14 -105°,1.92
3,H23-N1-N2-C3 143°; N1-N2-C3-C4 167°; C4-C5-C6-O7 86°; O8-C9-S10-O11 64°; C9-S10-N13-C14 69°,2.02
4,H23-N1-N2-C3 -144°; N1-N2-C3-C4 161°; C4-C5-C6-O7 33°; O8-C9-S10-O11 -168°; C9-S10-N13-C14 -104°; hydrogen bond N1-H···O12 2.28 Å,2.32
5,H23-N1-N2-C3 -83°; N1-N2-C3-C4 73°; C4-C5-C6-O7 -94°; O8-C9-S10-O11 -174°; C9-S10-N13-C14 -127°; hydrogen bond N2-H···O11 2.29 Å,2.67

### NN[C@H]1C[C@H](C=O)O[C@@H]1S(=O)(=O)Nc1nncc2nnoc12

conformer,shape,relative energy (kcal/mol)
1,H23-N1-N2-C3 -83°; N1-N2-C3-C4 -179°; C4-C5-C6-O7 33°; O8-C9-S10-O11 -55°; C9-S10-N13-C14 -122°,0.00
2,H23-N1-N2-C3 31°; N1-N2-C3-C4 77°; C4-C5-C6-O7 -117°; O8-C9-S10-O11 -74°; C9-S10-N13-C14 78°; hydrogen bond N13-H···O7 2.10 Å,0.37
3,H23-N1-N2-C3 -83°; N1-N2-C3-C4 180°; C4-C5-C6-O7 93°; O8-C9-S10-O11 163°; C9-S10-N13-C14 -94°,0.61
4,H23-N1-N2-C3 -81°; N1-N2-C3-C4 72°; C4-C5-C6-O7 23°; O8-C9-S10-O11 55°; C9-S10-N13-C14 -125°,1.14
5,H23-N1-N2-C3 -153°; N1-N2-C3-C4 178°; C4-C5-C6-O7 97°; O8-C9-S10-O11 64°; C9-S10-N13-C14 -75°,1.33